Calculated conformers of Nc1ccc(/C(=C\c2ccncc2)C2CC2)cc1 (isolated molecules, atoms numbered as in the SMILES, hydrogens last, from a machine-learned potential, ±0.4 kJ/mol):

conformer: shape, ΔE (kJ/mol)
1: H19-N1-C2-C3 158°; C4-C5-C6-C7 -45°; C6-C7-C8-C9 -36°; C5-C6-C14-C15 165°, 0.0
2: H19-N1-C2-C3 -26°; C4-C5-C6-C7 -48°; C6-C7-C8-C9 149°; C5-C6-C14-C15 166°, 0.2
3: H19-N1-C2-C3 -156°; C4-C5-C6-C7 -51°; C6-C7-C8-C9 -35°; C5-C6-C14-C15 -145°, 4.8
4: H19-N1-C2-C3 26°; C4-C5-C6-C7 -134°; C6-C7-C8-C9 -146°; C5-C6-C14-C15 73°, 4.8